# Calculated geometry (isolated molecules, Å, at the energy minimum)

21
C9H10OS
H -2.11 1.05 -0.05
C -1.86 0.01 -0.24
C 2.07 1.88 0.49
C -2.81 -0.98 -0.06
H -3.81 -0.73 0.27
H -0.01 1.73 -1.10
C -2.48 -2.31 -0.31
H -3.22 -3.09 -0.17
S 2.48 2.91 -0.70
C -0.57 -0.30 -0.67
H -0.94 -3.67 -0.94
H 3.34 2.72 1.98
H 1.90 1.88 2.61
H 1.18 0.53 -1.62
C 2.68 1.87 1.86
C 0.45 0.77 -0.85
H 0.75 -1.89 -1.26
O 1.15 0.92 0.41
H 3.25 0.95 1.99
C -0.25 -1.64 -0.92
C -1.20 -2.64 -0.74
SMILES: CC(=S)OCc1ccccc1

19
C10H6O3
O 1.86 0.07 -1.13
C -2.50 -1.75 0.83
O -1.56 -3.45 -0.49
H 3.63 0.69 -1.98
C -0.33 -1.45 -0.41
C 1.30 1.92 -0.01
C 2.54 2.15 -0.69
C -2.40 -0.50 1.30
H -3.13 -0.05 1.96
C -1.25 0.37 0.95
C -1.47 -2.31 -0.06
H 0.41 -1.89 -1.07
C 0.93 0.64 -0.31
O -1.19 1.50 1.40
H 3.13 3.05 -0.69
C -0.20 -0.19 0.05
H -3.33 -2.40 1.08
C 2.82 1.00 -1.35
H 0.75 2.60 0.61
SMILES: O=C1C=CC(=O)C(c2ccco2)=C1

35
C14H19NO
H -1.12 2.37 -0.51
C -0.96 -2.23 2.68
H -1.82 -2.83 2.42
C -1.52 -1.33 -1.67
H 3.59 0.76 -2.77
H 3.53 0.75 -0.26
C -0.86 -1.49 -0.33
H 0.30 2.39 -2.52
H -2.68 -1.39 0.83
C -0.10 2.01 -0.45
O 0.26 -0.06 3.66
H 2.11 0.71 1.75
N -1.10 -0.92 2.08
H 0.11 -1.00 -0.33
H -1.50 1.75 1.74
H -2.46 -2.16 -3.36
H -1.94 0.17 0.51
H 3.50 2.52 -2.78
C -1.72 -0.87 0.77
H -1.89 -3.36 -2.08
C 0.71 2.03 -1.59
C 0.39 1.54 0.76
H -0.89 -2.13 3.76
C -1.98 -2.34 -2.41
H -0.05 -2.74 2.34
H -0.12 2.17 2.75
C -0.41 0.11 2.65
C -0.48 1.48 1.99
C 2.90 1.61 -2.76
C 2.51 1.11 -0.32
H 2.30 1.58 -3.67
C 1.71 1.09 0.82
C 2.02 1.57 -1.54
H -1.62 -0.31 -2.03
H -0.71 -2.55 -0.12
SMILES: C=CCCN(C)C(=O)Cc1ccc(C)cc1

39
C14H15N5O4S
C -1.99 -0.43 -4.17
H 4.24 -0.30 6.00
O -3.92 -2.13 -2.00
C -2.74 0.26 -3.06
O -2.11 0.03 -1.77
H -0.08 3.32 0.95
H -0.95 -0.11 -4.20
H 2.18 1.40 0.18
C 0.23 1.63 -1.79
C -0.58 -1.50 -0.80
H 1.61 3.51 1.44
C 1.91 0.83 2.60
H 1.17 3.64 -0.26
C -2.69 -2.32 -1.46
H 2.70 -0.96 6.04
C -0.35 -2.82 -0.37
H -4.35 -2.99 -1.95
C 1.17 1.63 0.50
N 4.07 0.82 3.82
C 1.80 0.26 3.84
H -2.03 -1.51 -4.08
N -2.41 -3.53 -1.05
S 3.54 1.35 2.35
C 0.18 0.99 -0.47
O 0.90 0.94 1.73
H -2.45 -0.17 -5.12
C -1.81 -1.22 -1.38
H 0.89 -0.13 4.25
O 1.67 -0.88 -0.57
C 0.95 3.12 0.67
C 0.52 -0.51 -0.63
N 3.27 -0.17 5.77
N 0.28 2.13 -2.83
C 3.07 0.28 4.48
H 0.60 -3.07 0.08
H -2.69 1.34 -3.16
N -1.22 -3.80 -0.48
H -0.83 1.11 -0.08
H -3.77 -0.06 -3.01
SMILES: CCOc1c(C(=O)[C@H](C#N)[C@@H](C)Oc2cc(N)ns2)cnnc1O

22
C8H7N3O2S2
C 1.43 -1.74 1.80
S -0.42 -2.28 -0.27
C 0.17 1.19 -1.29
N 2.17 -1.58 -0.38
H 0.89 3.21 -1.22
H 0.72 -1.91 2.60
H -0.27 -1.19 -2.16
O -1.33 -2.24 0.82
S 3.41 -1.22 0.60
C 1.15 -1.85 0.42
C -0.77 2.91 0.10
H -2.44 2.32 1.32
O -0.27 -3.44 -1.09
C -1.71 2.00 0.59
N 2.68 -1.39 2.04
C -0.77 0.29 -0.81
N -0.77 -1.05 -1.29
H -0.77 3.93 0.46
C 0.16 2.51 -0.84
C -1.72 0.69 0.13
H 0.91 0.86 -2.01
H -2.45 -0.02 0.48
SMILES: O=S(=O)(Nc1ccccc1)c1cnsn1